**Proton affinities (computed, gas phase, 298.15 K, ±0.5 kcal/mol)**

**C=CC([SiH3])NC=CC#CC**

| ion formed | atom | proton affinity (kcal/mol) |
| --- | --- | --- |
| C=CC([SiH3])[NH2+]C=CC#CC | N | 218.6 |

**CC(=O)CCCCN**

| ion formed | atom | proton affinity (kcal/mol) |
| --- | --- | --- |
| CC(=O)CCCC[NH3+] | N | 234.6 |

**C=CC(OC(=O)CC(C)C)SC**

| ion formed | atom | proton affinity (kcal/mol) |
| --- | --- | --- |
| C=CC(OC(=[OH+])CC(C)C)SC | O | 203.8 |
| C=CC(OC(=O)CC(C)C)[SH+]C | S | 203.7 |